# Calculated proton affinities of C#CCC(C=O)CCOC (gas phase, 298.15 K, ±2 kJ/mol)

ion formed          atom  proton affinity (kJ/mol)
C#CCC(C=O)CC[OH+]C  O     894.4